Relaxed molecules, computed positions (Å). Atoms in no particular order

20
C9H8OS2
C -4.003 0.726 -1.345
S -0.603 1.190 -0.130
C 0.398 -0.076 0.467
O 2.544 -1.066 0.814
C -2.026 0.457 0.521
H -4.970 1.173 -1.564
C 3.840 -0.882 0.444
H -2.470 -1.301 1.677
C -0.336 -1.006 1.160
H 4.543 -1.590 0.840
H 0.111 -1.874 1.620
C 2.639 0.724 -0.519
H -3.263 1.109 -2.042
H -4.074 -0.356 -1.425
C 3.958 0.195 -0.369
C -1.719 -0.701 1.188
S -3.590 1.210 0.349
H 4.867 0.566 -0.807
C 1.820 -0.077 0.219
H 2.335 1.578 -1.099

SMILES: CSc1ccc(-c2ccco2)s1


26
C7H14O5
H -1.965 -0.386 2.538
C 0.267 0.740 1.369
C 0.838 -2.633 -0.023
H -3.202 0.569 1.722
H 0.726 -2.476 -1.094
O -2.444 -0.896 0.585
H -1.402 1.469 0.194
C 0.969 1.037 -1.580
C -1.201 1.134 1.214
H -0.701 1.433 -2.828
O 0.424 -0.015 -0.958
H 1.886 -2.770 0.227
H -1.359 1.997 1.865
C 0.364 1.236 -2.935
H 0.262 -3.497 0.287
C -2.237 0.081 1.585
H 0.473 0.326 -3.520
H 0.454 0.350 2.371
H 2.550 0.454 0.175
H 0.853 2.066 -3.431
C 0.834 -0.303 0.417
O 2.207 -0.395 0.488
O 0.290 -1.529 0.707
H 0.884 1.629 1.249
H -1.605 -1.358 0.482
O 1.839 1.732 -1.103

SMILES: CO[C@](O)(CCCO)OC(C)=O


19
C6H10FNO
H 0.351 3.104 -0.709
H 1.485 0.467 -1.786
N -1.128 -0.688 0.619
F -1.485 1.040 2.139
H 0.868 -3.653 -0.224
H 0.564 1.419 1.005
C -1.842 0.522 0.896
C 1.095 1.164 -1.054
H 1.962 0.377 0.734
H -0.329 -3.122 0.995
C 0.129 -2.903 0.034
H -0.651 -2.848 -0.722
C 0.979 0.654 0.355
O 0.848 -1.669 0.098
C 0.120 -0.584 0.391
C 0.741 2.392 -1.425
H -2.904 0.305 0.944
H -1.649 1.303 0.158
H 0.843 2.720 -2.449

SMILES: C=CC/C(=N\CF)OC


21
C9H7F3O2
C -1.660 -0.843 0.185
C 2.890 -0.772 -1.229
C 0.593 -0.738 -0.527
H 1.691 2.389 -1.168
C 0.565 0.646 -0.654
C -1.579 -0.130 1.523
H -1.974 -0.136 -0.589
C 2.877 0.615 -1.364
C -2.789 0.776 1.837
O -0.476 -1.505 -0.138
C 1.756 -1.449 -0.814
H 3.764 1.141 -1.684
F -3.931 0.114 1.623
F -2.773 1.832 1.012
F -2.778 1.212 3.078
H -2.435 -1.606 0.263
H 3.789 -1.329 -1.449
H -0.320 1.222 -0.429
C 1.715 1.314 -1.075
O -0.675 -0.226 2.302
H 1.747 -2.523 -0.702

SMILES: O=C(COc1ccccc1)C(F)(F)F


14
C3H8O2Si
O -0.084 -0.176 0.182
H 1.168 1.351 -0.467
H 0.111 -1.353 -2.725
H 1.690 0.385 -3.269
H 2.245 -1.274 -1.610
H -1.592 0.092 3.071
C -1.146 -0.465 2.255
O -0.740 1.687 1.252
H -0.384 1.277 -1.272
H -0.317 -1.067 2.619
C 0.425 0.663 -0.874
Si 1.156 -0.465 -2.187
C -0.654 0.489 1.210
H -1.878 -1.142 1.817

SMILES: CC(=O)OC[SiH3]


19
C4H9BO4S
H -2.682 -0.840 -1.287
S -1.443 0.143 0.400
O -1.583 1.498 -0.078
H -0.128 -1.886 2.118
H -1.423 -1.949 -0.674
H 2.682 1.387 -2.592
H 1.391 -1.035 2.466
O -2.311 -0.310 1.444
C 1.282 0.289 0.200
C 0.238 -0.137 0.925
H -0.170 -0.387 3.014
C -1.640 -0.932 -0.987
B 1.411 1.054 -1.175
C 0.343 -0.907 2.207
H 2.247 0.015 0.621
H -0.336 1.903 -1.263
O 0.473 1.807 -1.788
O 2.630 0.898 -1.767
H -0.979 -0.610 -1.786

SMILES: C/C(=C/B(O)O)S(C)(=O)=O